Calculated bonds broken and formed (isolated molecules, 298.15 K, bond dissociation enthalpies in kJ/mol, ±2 kJ/mol):

C=CC(O)OC=CO + O -> C=CO + OC=COCO: ΔH 47.0 kJ/mol
  broken: C-C in C=CC(O)OC=CO 415.0, O-H in O 496.4
  formed: C-O in C=CO 458.8, C-H in OC=COCO 405.6